**Conformers of O=S(=O)(Nc1nnsn1)c1ncnnc1[C@@H](O)[C@H]1CCCOCC1 (calculated, gas phase, atoms numbered as in the SMILES, hydrogens last, ±0.004 eV)**

conformer,shape,relative energy (eV)
1,O1-S2-N4-C5 -172°; S2-N4-C5-N6 173°; O1-S2-C10-N11 62°; N14-C15-C16-O17 -21°; C15-C16-O17-H28 23°; hydrogen bond O17-H···N14 2.02 Å,0.000
2,O1-S2-N4-C5 168°; S2-N4-C5-N6 1°; O1-S2-C10-N11 -69°; N14-C15-C16-O17 -39°; C15-C16-O17-H28 45°,0.157
3,O1-S2-N4-C5 59°; S2-N4-C5-N6 171°; O1-S2-C10-N11 -147°; N14-C15-C16-O17 -46°; C15-C16-O17-H28 46°,0.174
4,O1-S2-N4-C5 -168°; S2-N4-C5-N6 -6°; O1-S2-C10-N11 73°; N14-C15-C16-O17 -134°; C15-C16-O17-H28 -101°; hydrogen bond O17-H···O3 2.10 Å,0.209
5,O1-S2-N4-C5 37°; S2-N4-C5-N6 -152°; O1-S2-C10-N11 0°; N14-C15-C16-O17 -32°; C15-C16-O17-H28 36°; hydrogen bond O17-H···N14 2.13 Å,0.306